**Tautomers, calculated (isolated molecules, 298.15 K, ±2 kJ/mol)**

tautomer A: tautomer B | ΔH (A to B) (kJ/mol) | ΔG (A to B) (kJ/mol) | B at equilibrium (%)
NCC=CC(=O)CC(F)(F)F: NCC=CC(O)=CC(F)(F)F | 31.8 | 32.7 | <1
NCC=CC(=O)CCN: NCC=CC(O)=CCN | 23.9 | 25.7 | <1
NCC=CC(=O)CF: NCC=CC(O)=CF | 31.1 | 37.7 | <1
NCC=CC(=O)CN: NC=C(O)C=CCN | 21.5 | 24.2 | <1
NCC=CC(=O)CN: N=CC(O)C=CCN | 41.2 | 45.1 | <1
NCC=CC(=O)CO: NCC=CC(O)=CO | 15.3 | 21.0 | <1
NCC=CC(=O)CO: NCC=CC(O)C=O | 28.0 | 28.7 | <1
NCC=CC(=O)C[N+](=O)[O-]: NCC=CC(O)=C=[N+]([O-])O | 186.4 | 191.4 | <1
NCC=CC(=O)C[N+](=O)[O-]: NCC=CC(O)=C[N+](=O)[O-] | -8.5 | -5.0 | 88
NCC=CC(=O)C[N+](=O)[O-]: NCC=CC(=O)C=[N+]([O-])O | 38.4 | 37.5 | <1
NCCC(=O)C=CCBr: NCC=C(O)C=CCBr | 18.6 | 20.8 | <1
NCCC(=O)C=CCC(=O)O: NCC=C(O)CC=CC(=O)O | 31.1 | 33.7 | <1
NCCC(=O)C=CCC(=O)O: NCC=C(O)C=CC=C(O)O | 108.5 | 111.7 | <1
NCCC(=O)C=CCC(=O)O: NCCC(O)=CC=CC(=O)O | 12.7 | 17.2 | <1
NCCC(=O)C=CCC(=O)O: NCC=C(O)C=CCC(=O)O | 23.5 | 25.5 | <1
NCCC(=O)C=CCC(F)(F)F: NCCC(O)=CC=CC(F)(F)F | 18.9 | 21.6 | <1
NCCC(=O)C=CCC(F)(F)F: NCC=C(O)C=CCC(F)(F)F | 18.3 | 20.6 | <1
NCCC(=O)C=CCC(F)(F)F: NCC=C(O)CC=CC(F)(F)F | 40.8 | 42.8 | <1
NCCC(=O)C=CCC(F)(F)F: NCCC(=O)CC=CC(F)(F)F | 17.2 | 17.1 | <1
NCCC(=O)C=CCC(N)=O: N=C(O)CC=CC(O)=CCN | 72.4 | 72.7 | <1
NCCC(=O)C=CCC(N)=O: NCCC(O)=CC=CC(N)=O | 15.8 | 15.1 | <1
NCCC(=O)C=CCC(N)=O: NCCC(=O)C=CC=C(N)O | 67.5 | 65.0 | <1
NCCC(=O)C=CCC(N)=O: NCC=C(O)C=CCC(N)=O | 25.5 | 24.0 | <1
NCCC(=O)C=CCC1CC1: NCCC(O)=CC=CC1CC1 | 20.6 | 23.1 | <1
NCCC(=O)C=CCC1CC1: NCC=C(O)CC=CC1CC1 | 33.9 | 35.5 | <1
NCCC(=O)C=CCC1CC1: NCC=C(O)C=CCC1CC1 | 24.8 | 26.9 | <1
NCCC(=O)C=CCC1CC1: NCCC(=O)CC=CC1CC1 | 14.5 | 11.9 | <1
NCCC(=O)C=CCC=O: NCC=C(O)C=CC=CO | 33.5 | 37.3 | <1
NCCC(=O)C=CCC=O: NCCC(=O)C=CC=CO | 11.0 | 12.0 | <1
NCCC(=O)C=CCC=O: NCCC(O)=CC=CC=O | 3.7 | 7.6 | 4
NCCC(=O)C=CCC=O: NCCC(=O)CC=CC=O | -4.4 | -4.8 | 88